Reaction thermochemistry (computed, isolated molecules, 298.15 K, ±0.6 to 1.3 kcal/mol):

reaction: type; heat of reaction (kcal/mol); Gibbs energy of reaction (kcal/mol)
CSc1ncsc1CNc1nsc(N(C)C)c1Sc1cnoc1 + O[N+](=O)[O-] -> CSc1ncsc1CNc1nsc(N(C)C)c1Sc1cnoc1[N+](=O)[O-] + O: nitration of the aromatic ring with nitric acid; -25.8; -23.2
CSc1ncsc1CNc1nsc(N(C)C)c1Sc1cnoc1 + O[N+](=O)[O-] -> CSc1ncsc1CNc1nsc(N(C)C)c1Sc1conc1[N+](=O)[O-] + O: nitration of the aromatic ring with nitric acid; -20.2; -17.6
CSc1nn(C(N)=O)c(C(=O)Oc2ccccc2)c1S + C -> CSc1nn(C(N)=O)c(C)c1S + O=COc1ccccc1: exchange of groups with methane; 1.3; -2.5
CSc1nn(C(N)=O)c(C(=O)Oc2ccccc2)c1S + O[N+](=O)[O-] -> CSc1nn(C(N)=O)c(C(=O)Oc2ccc([N+](=O)[O-])cc2)c1S + O: nitration of the aromatic ring with nitric acid; -30.2; -28.4
CSc1nnc(C#CN)o1 + [H][H] -> CSc1nnc(C=CN)o1: hydrogenation of the C#C bond to C=C; -56.7; -46.6
CSc1nnc(C#CN)o1 + OO -> CS(=O)c1nnc(C#CN)o1 + O: oxidation of the sulfur atom with hydrogen peroxide; -43.0; -41.5
CSc1nnc(F)[nH]1 + OO -> CS(=O)c1nnc(F)[nH]1 + O: oxidation of the sulfur atom with hydrogen peroxide; -47.8; -46.2
CSc1nnc(F)[nH]1 + ClCl -> Fc1nnc(SCCl)[nH]1 + Cl: chlorination of a saturated carbon; -25.3; -24.5
CSc1nnc(N(C)C)[nH]1 + ClCl -> CSc1nnc(N(C)CCl)[nH]1 + Cl: chlorination of a saturated carbon; -32.3; -31.6
CSc1nnc(N(C)C)[nH]1 + OO -> CN(C)c1nnc(S(C)=O)[nH]1 + O: oxidation of the sulfur atom with hydrogen peroxide; -49.3; -47.7
CSc1nnc[nH]1 + O[N+](=O)[O-] -> CSc1nnc([N+](=O)[O-])[nH]1 + O: nitration of the aromatic ring with nitric acid; -22.9; -21.5
CSc1nnc[nH]1 + ClCl -> ClCSc1nnc[nH]1 + Cl: chlorination of a saturated carbon; -25.2; -24.5
CSc1nnccc1[N+](=O)[O-] + O[N+](=O)[O-] -> CSc1nnc([N+](=O)[O-])cc1[N+](=O)[O-] + O: nitration of the aromatic ring with nitric acid; -26.9; -24.7
CSc1nnccc1[N+](=O)[O-] + ClCl -> O=[N+]([O-])c1ccnnc1SCCl + Cl: chlorination of a saturated carbon; -28.3; -26.7
CSc1nnco1 + ClCl -> ClCSc1nnco1 + Cl: chlorination of a saturated carbon; -24.0; -23.5
CSc1nnco1 + O[N+](=O)[O-] -> CSc1nnc([N+](=O)[O-])o1 + O: nitration of the aromatic ring with nitric acid; -16.0; -14.9
CSc1nncs1 + ClCl -> CSc1nnc(Cl)s1 + Cl: chlorination of the aromatic ring; -25.3; -24.9
CSc1nncs1 + O[N+](=O)[O-] -> CSc1nnc([N+](=O)[O-])s1 + O: nitration of the aromatic ring with nitric acid; -20.5; -19.3
CSc1nnn(C#N)c1OC1CCN(C)CO1 + OO -> CN1CCC(Oc2c(S(C)=O)nnn2C#N)OC1 + O: oxidation of the sulfur atom with hydrogen peroxide; -48.8; -47.3
CSc1nnn(C#N)c1OC1CCN(C)CO1 + O -> CSc1nnn(C(N)=O)c1OC1CCN(C)CO1: addition of water to the C≡N bond; -35.4; -23.8
CSc1noc(C)n1 + ClCl -> CSc1noc(CCl)n1 + Cl: chlorination of a saturated carbon; -22.2; -21.3
CSc1noc(C)n1 + ClCl -> Cc1nc(SCCl)no1 + Cl: chlorination of a saturated carbon; -24.5; -24.0